## Calculated conformers (gas phase, atoms numbered as in the SMILES, hydrogens last, ±0.1 kcal/mol)

### C[C@@H](/N=C(/O)c1cnccn1)O[C@@H]1CC[C@H](F)C[C@H](C(F)F)C1

| conformer | shape | ΔE (kcal/mol) |
| --- | --- | --- |
| 1 | C1-C2-N3-C4 -98°; N3-C4-O5-H28 0°; N3-C4-C6-C7 -153°; C1-C2-O12-C13 171°; C2-O12-C13-C14 -83° | 0.00 |
| 2 | C1-C2-N3-C4 -134°; N3-C4-O5-H28 1°; N3-C4-C6-C7 -129°; C1-C2-O12-C13 166°; C2-O12-C13-C14 -133° | 1.42 |
| 3 | C1-C2-N3-C4 -176°; N3-C4-O5-H28 1°; N3-C4-C6-C7 -124°; C1-C2-O12-C13 74°; C2-O12-C13-C14 -112° | 2.00 |
| 4 | C1-C2-N3-C4 96°; N3-C4-O5-H28 -1°; N3-C4-C6-C7 118°; C1-C2-O12-C13 94°; C2-O12-C13-C14 -151° | 4.08 |
| 5 | C1-C2-N3-C4 93°; N3-C4-O5-H28 0°; N3-C4-C6-C7 121°; C1-C2-O12-C13 140°; C2-O12-C13-C14 55° | 4.76 |

### C[C@@H](/N=C(/O)c1cnccn1)O[C@H]1CC[C@@H](F)C[C@H](C(F)F)C1

| conformer | shape | ΔE (kcal/mol) |
| --- | --- | --- |
| 1 | C1-C2-N3-C4 -101°; N3-C4-O5-H28 0°; N3-C4-C6-C7 -150°; C1-C2-O12-C13 171°; C2-O12-C13-C14 108° | 0.00 |
| 2 | C1-C2-N3-C4 -101°; N3-C4-O5-H28 1°; N3-C4-C6-C7 -149°; C1-C2-O12-C13 168°; C2-O12-C13-C14 90° | 0.03 |
| 3 | C1-C2-N3-C4 92°; N3-C4-O5-H28 0°; N3-C4-C6-C7 128°; C1-C2-O12-C13 153°; C2-O12-C13-C14 157° | 0.38 |
| 4 | C1-C2-N3-C4 -153°; N3-C4-O5-H28 -171°; N3-C4-C6-C7 -24°; C1-C2-O12-C13 -42°; C2-O12-C13-C14 174°; hydrogen bond O5-H···N11 1.96 Å | 0.69 |
| 5 | C1-C2-N3-C4 91°; N3-C4-O5-H28 0°; N3-C4-C6-C7 126°; C1-C2-O12-C13 168°; C2-O12-C13-C14 169° | 1.48 |

### C[C@@H](/N=C(/O)c1cnccn1)O[C@H]1CC[C@H](F)C[C@H](C(F)F)C1

| conformer | shape | ΔE (kcal/mol) |
| --- | --- | --- |
| 1 | C1-C2-N3-C4 -102°; N3-C4-O5-H28 1°; N3-C4-C6-C7 -147°; C1-C2-O12-C13 172°; C2-O12-C13-C14 159° | 0.00 |
| 2 | C1-C2-N3-C4 -100°; N3-C4-O5-H28 0°; N3-C4-C6-C7 -151°; C1-C2-O12-C13 175°; C2-O12-C13-C14 161° | 0.27 |
| 3 | C1-C2-N3-C4 95°; N3-C4-O5-H28 0°; N3-C4-C6-C7 109°; C1-C2-O12-C13 75°; C2-O12-C13-C14 130° | 3.46 |
| 4 | C1-C2-N3-C4 -116°; N3-C4-O5-H28 2°; N3-C4-C6-C7 69°; C1-C2-O12-C13 156°; C2-O12-C13-C14 74° | 3.80 |
| 5 | C1-C2-N3-C4 -101°; N3-C4-O5-H28 1°; N3-C4-C6-C7 -149°; C1-C2-O12-C13 173°; C2-O12-C13-C14 105° | 5.02 |

### O=S(=O)(CC(F)(F)F)c1ncn[nH]1

| conformer | shape | ΔE (kcal/mol) |
| --- | --- | --- |
| 1 | O1-S2-C4-C5 172°; S2-C4-C5-F6 51°; O1-S2-C9-N10 56° | 0.00 |
| 2 | O1-S2-C4-C5 68°; S2-C4-C5-F6 -180°; O1-S2-C9-N10 114° | 3.71 |

### O=S(=O)(c1nnsn1)[C@@H](O)/C=C/c1cc2ncccc2nn1

| conformer | shape | ΔE (kcal/mol) |
| --- | --- | --- |
| 1 | O1-S2-C4-N5 31°; O1-S2-C9-O10 175°; S2-C9-O10-H24 -49°; S2-C9-C11-C12 -119°; C11-C12-C13-C14 -22° | 0.00 |
| 2 | O1-S2-C4-N5 -163°; O1-S2-C9-O10 180°; S2-C9-O10-H24 -47°; S2-C9-C11-C12 -106°; C11-C12-C13-C14 24° | 0.25 |
| 3 | O1-S2-C4-N5 -167°; O1-S2-C9-O10 166°; S2-C9-O10-H24 -41°; S2-C9-C11-C12 86°; C11-C12-C13-C14 -171°; hydrogen bond O10-H···O3 2.26 Å | 0.48 |
| 4 | O1-S2-C4-N5 165°; O1-S2-C9-O10 -56°; S2-C9-O10-H24 65°; S2-C9-C11-C12 102°; C11-C12-C13-C14 178° | 0.61 |
| 5 | O1-S2-C4-N5 -14°; O1-S2-C9-O10 -50°; S2-C9-O10-H24 55°; S2-C9-C11-C12 -125°; C11-C12-C13-C14 179° | 0.83 |

### O=S(=O)(c1nnsn1)[C@@H](O)/C=C\c1cc2ncccc2nn1

| conformer | shape | ΔE (kcal/mol) |
| --- | --- | --- |
| 1 | O1-S2-C4-N5 170°; O1-S2-C9-O10 -62°; S2-C9-O10-H24 80°; S2-C9-C11-C12 -79°; C11-C12-C13-C14 162°; hydrogen bond O10-H···N22 1.71 Å | 0.00 |
| 2 | O1-S2-C4-N5 -2°; O1-S2-C9-O10 -64°; S2-C9-O10-H24 80°; S2-C9-C11-C12 -77°; C11-C12-C13-C14 158°; hydrogen bond O10-H···N22 1.71 Å | 0.51 |
| 3 | O1-S2-C4-N5 -33°; O1-S2-C9-O10 -82°; S2-C9-O10-H24 -54°; S2-C9-C11-C12 101°; C11-C12-C13-C14 170° | 1.84 |
| 4 | O1-S2-C4-N5 -159°; O1-S2-C9-O10 -120°; S2-C9-O10-H24 -28°; S2-C9-C11-C12 79°; C11-C12-C13-C14 172°; hydrogen bond O10-H···O3 2.02 Å | 2.00 |
| 5 | O1-S2-C4-N5 157°; O1-S2-C9-O10 -84°; S2-C9-O10-H24 -53°; S2-C9-C11-C12 101°; C11-C12-C13-C14 169° | 2.62 |